## Bond strengths, computed (gas phase, 298.15 K, machine-learned potential, ±2 kJ/mol)

### CSCOC(=O)NCC#N

| bond | radicals formed | bond dissociation enthalpy (kJ/mol) |
| --- | --- | --- |
| C-S | C[S] + [CH2]OC(=O)NCC#N | 303.9 |
| C-S | [CH3] (methyl radical) + N#CCNC(=O)OC[S] | 308.7 |
| C-O | [CH2]SC + N#CCNC([O])=O | 348.2 |
| C-N | CSCOC([NH])=O + [CH2]C#N | 357.4 |
| C-H | CSCOC(=O)N[CH]C#N + [H] (hydrogen atom) | 358.6 |
| C-H | [CH2]SCOC(=O)NCC#N + [H] (hydrogen atom) | 396.4 |
| C-H | CS[CH]OC(=O)NCC#N + [H] (hydrogen atom) | 398.8 |
| C-O | CSC[O] + N#CCN[C]=O | 410.0 |
| C-N | CSCO[C]=O + N#CC[NH] | 424.3 |
| N-H | CSCOC(=O)[N]CC#N + [H] (hydrogen atom) | 460.7 |
| C-C | [CH2]NC(=O)OCSC + [C]#N | 461.8 |

### COP(=O)(OC)OCC=CCC(C)(C)C

| bond | radicals formed | bond dissociation enthalpy (kJ/mol) |
| --- | --- | --- |
| C-C | [CH2]C=CCOP(=O)(OC)OC + C[C](C)C (tert-butyl radical) | 308.2 |
| C-O | COP([O])(=O)OC + [CH2]C=CCC(C)(C)C | 328.4 |
| C-H | COP(=O)(OC)O[CH]C=CCC(C)(C)C + [H] (hydrogen atom) | 360.8 |
| C-H | COP(=O)(OC)OCC=C[CH]C(C)(C)C + [H] (hydrogen atom) | 366.1 |
| C-C | COP(=O)(OC)OCC=CC[C](C)C + [CH3] (methyl radical) | 366.9 |
| C-O | [CH3] (methyl radical) + COP([O])(=O)OCC=CCC(C)(C)C | 379.0 |
| C-H | [CH2]OP(=O)(OC)OCC=CCC(C)(C)C + [H] (hydrogen atom) | 417.0 |
| C-H | [CH2]C(C)(C)CC=CCOP(=O)(OC)OC + [H] (hydrogen atom) | 429.2 |
| C-C | [CH2]OP(=O)(OC)OC + [CH]=CCC(C)(C)C | 430.9 |
| C-C | [CH]=CCOP(=O)(OC)OC + [CH2]C(C)(C)C | 435.7 |
| C-H | COP(=O)(OC)OCC=[C]CC(C)(C)C + [H] (hydrogen atom) | 452.4 |
| C-H | COP(=O)(OC)OC[C]=CCC(C)(C)C + [H] (hydrogen atom) | 462.5 |
| O-P | C[O] (methoxy radical) + CO[P](=O)OCC=CCC(C)(C)C | 471.0 |
| O-P | CO[P](=O)OC + CC(C)(C)CC=CC[O] | 480.4 |

### OCNCC(F)(F)F

| bond | radicals formed | bond dissociation enthalpy (kJ/mol) |
| --- | --- | --- |
| C-N | [NH]CO + [CH2]C(F)(F)F | 357.7 |
| C-N | [CH2]O + [NH]CC(F)(F)F | 360.4 |
| C-C | [CH2]NCO + F[C](F)F | 385.3 |
| C-O | [OH] (hydroxyl radical) + [CH2]NCC(F)(F)F | 385.8 |
| C-H | OCN[CH]C(F)(F)F + [H] (hydrogen atom) | 388.7 |
| C-H | O[CH]NCC(F)(F)F + [H] (hydrogen atom) | 401.1 |
| N-H | OC[N]CC(F)(F)F + [H] (hydrogen atom) | 409.3 |
| O-H | [O]CNCC(F)(F)F + [H] (hydrogen atom) | 442.2 |
| C-F | OCNC[C](F)F + [F] (fluorine atom) | 536.2 |

### CSCC(O)CS(C)(=O)=O

| bond | radicals formed | bond dissociation enthalpy (kJ/mol) |
| --- | --- | --- |
| C-S | CSCC(O)C[S](=O)=O + [CH3] (methyl radical) | 305.6 |
| C-S | [CH2]C(O)CSC + C[S](=O)=O | 309.3 |
| C-S | [CH3] (methyl radical) + CS(=O)(=O)CC(O)C[S] | 312.7 |
| C-S | C[S] + [CH2]C(O)CS(C)(=O)=O | 315.1 |
| C-C | [CH2]SC + CS(=O)(=O)C[CH]O | 324.6 |
| C-C | CSC[CH]O + [CH2]S(C)(=O)=O | 374.5 |
| C-H | CSC[C](O)CS(C)(=O)=O + [H] (hydrogen atom) | 380.2 |
| C-H | [CH2]SCC(O)CS(C)(=O)=O + [H] (hydrogen atom) | 395.9 |
| C-H | CS[CH]C(O)CS(C)(=O)=O + [H] (hydrogen atom) | 399.8 |
| C-O | CSC[CH]CS(C)(=O)=O + [OH] (hydroxyl radical) | 402.2 |
| C-H | CSCC(O)[CH]S(C)(=O)=O + [H] (hydrogen atom) | 427.1 |
| C-H | [CH2]S(=O)(=O)CC(O)CSC + [H] (hydrogen atom) | 436.9 |
| O-H | CSCC([O])CS(C)(=O)=O + [H] (hydrogen atom) | 454.3 |

### COCC(O)C=CC1CC1

| bond | radicals formed | bond dissociation enthalpy (kJ/mol) |
| --- | --- | --- |
| C-C | [CH2]OC + O[CH]C=CC1CC1 | 298.9 |
| C-H | COC[C](O)C=CC1CC1 + [H] (hydrogen atom) | 335.0 |
| C-O | COC[CH]C=CC1CC1 + [OH] (hydroxyl radical) | 349.4 |
| C-O | [CH3] (methyl radical) + [O]CC(O)C=CC1CC1 | 352.0 |
| C-O | C[O] (methoxy radical) + [CH2]C(O)C=CC1CC1 | 370.3 |
| C-H | COCC(O)C=C[C]1CC1 + [H] (hydrogen atom) | 402.3 |
| C-H | CO[CH]C(O)C=CC1CC1 + [H] (hydrogen atom) | 404.1 |
| C-H | [CH2]OCC(O)C=CC1CC1 + [H] (hydrogen atom) | 409.5 |
| C-C | COC[CH]O + [CH]=CC1CC1 | 410.5 |
| C-H | COCC(O)C=CC1[CH]C1 + [H] (hydrogen atom) | 453.9 |
| O-H | COCC([O])C=CC1CC1 + [H] (hydrogen atom) | 456.8 |
| C-H | COCC(O)C=[C]C1CC1 + [H] (hydrogen atom) | 459.7 |
| C-H | COCC(O)[C]=CC1CC1 + [H] (hydrogen atom) | 464.1 |
| C-C | [CH]=CC(O)COC + [CH]1CC1 | 468.0 |

### C=CC=C(C(=O)OC)C(=O)OC

| bond | radicals formed | bond dissociation enthalpy (kJ/mol) |
| --- | --- | --- |
| C-O | C=CC=C(C([O])=O)C(=O)OC + [CH3] (methyl radical) | 364.0 |
| C-O | C=CC=C([C]=O)C(=O)OC + C[O] (methoxy radical) | 370.6 |
| C-H | C=[C]C=C(C(=O)OC)C(=O)OC + [H] (hydrogen atom) | 413.8 |
| C-H | [CH2]OC(=O)C(=CC=C)C(=O)OC + [H] (hydrogen atom) | 415.4 |
| C-C | C=CC=[C]C(=O)OC + CO[C]=O | 427.7 |
| C-H | C=C[C]=C(C(=O)OC)C(=O)OC + [H] (hydrogen atom) | 435.4 |
| C-H | [CH]=CC=C(C(=O)OC)C(=O)OC + [H] (hydrogen atom) | 468.8 |
| C-C | [CH]=C (vinyl radical) + [CH]=C(C(=O)OC)C(=O)OC | 498.5 |

### N#Cc1cc(CO)on1

| bond | radicals formed | bond dissociation enthalpy (kJ/mol) |
| --- | --- | --- |
| C-O | [CH2]c1cc(C#N)no1 + [OH] (hydroxyl radical) | 333.4 |
| C-H | N#Cc1cc([CH]O)on1 + [H] (hydrogen atom) | 348.3 |
| O-H | N#Cc1cc(C[O])on1 + [H] (hydrogen atom) | 443.9 |
| C-C | N#Cc1c[c]on1 + [CH2]O | 450.3 |
| C-H | N#Cc1[c]c(CO)on1 + [H] (hydrogen atom) | 518.6 |
| C-C | [C]#N + OCc1c[c]no1 | 555.1 |

### CC(=O)OC1CCC(=O)C(C(C)(C)C)C1

| bond | radicals formed | bond dissociation enthalpy (kJ/mol) |
| --- | --- | --- |
| C-C | CC(=O)OC1C[CH]C(=O)CC1 + C[C](C)C (tert-butyl radical) | 316.7 |
| C-C | C[C](C)C1CC(OC(C)=O)CCC1=O + [CH3] (methyl radical) | 355.4 |
| C-H | CC(=O)OC1CCC(=O)[C](C(C)(C)C)C1 + [H] (hydrogen atom) | 373.2 |
| C-O | CC([O])=O + CC(C)(C)C1C[CH]CCC1=O | 379.2 |
| C-H | CC(=O)OC1C[CH]C(=O)C(C(C)(C)C)C1 + [H] (hydrogen atom) | 387.0 |
| C-C | [CH3] (methyl radical) + CC(C)(C)C1CC(O[C]=O)CCC1=O | 393.4 |
| C-H | [CH2]C(=O)OC1CCC(=O)C(C(C)(C)C)C1 + [H] (hydrogen atom) | 412.7 |
| C-H | CC(=O)OC1[CH]C(C(C)(C)C)C(=O)CC1 + [H] (hydrogen atom) | 415.1 |
| C-H | CC(=O)OC1[CH]CC(=O)C(C(C)(C)C)C1 + [H] (hydrogen atom) | 417.6 |
| C-H | CC(=O)O[C]1CCC(=O)C(C(C)(C)C)C1 + [H] (hydrogen atom) | 417.7 |
| C-O | C[C]=O (acetyl radical) + CC(C)(C)C1CC([O])CCC1=O | 422.9 |
| C-H | [CH2]C(C)(C)C1CC(OC(C)=O)CCC1=O + [H] (hydrogen atom) | 425.0 |